Computed enthalpies of isomers (isolated molecules, 298.15 K, ±1 kJ/mol):

C14H26N3O2P:

isomer: relative enthalpy (kJ/mol)
CC(=O)N[C@H]1[C@@H](C)C[C@]2(/C=N/O)C[C@H](P(C)C)CN[C@H]12: 11.1
CC(=O)N[C@H]1[C@H](C)C[C@@]2(/C=N/O)C[C@@H](P(C)C)CN[C@H]12: 11.6
CC(=O)N[C@H]1[C@@H](C)C[C@]2(/C=N/O)C[C@H](P(C)C)CN[C@@H]12: 13.2
CC(=O)N[C@H]1[C@H](C)C[C@]2(/C=N/O)C[C@@H](P(C)C)CN[C@H]12: 0.0

C5H10O2SSi:

CSCOC(=O)/C=C/[SiH3]: 4.9
CSCOC(=O)/C=C\[SiH3]: 0.0